A distorted molecule, calculated positions (Å) and forces (eV/Å, ±0.009). Atoms in the order of the SMILES, hydrogens last

**C#CCCSSCC(=C)C**

Energy above the relaxed shape: 2.52 eV

atom x y z Fx Fy Fz
C1 -1.66 3.64 0.79 -0.04 0.06 -0.03
C2 -1.04 2.73 1.28 0.03 -0.04 0.02
C3 -0.33 1.59 1.85 0.01 0.03 0.01
C4 -0.96 0.27 1.43 0.00 -0.02 0.00
S5 -0.08 -1.18 2.08 -0.02 -0.01 0.03
S6 1.74 -1.06 1.19 -0.03 -0.02 -0.13
C7 1.51 -2.01 -0.35 -0.33 -0.20 0.04
C8 0.55 -1.38 -1.31 8.63 4.74 1.61
C9 -0.54 -1.68 -1.71 -6.97 -10.81 3.29
C10 0.97 -0.08 -1.93 1.33 0.90 0.08
H11 -2.20 4.46 0.37 0.02 -0.03 0.01
H12 -0.32 1.66 2.94 -0.01 -0.01 -0.01
H13 0.71 1.61 1.52 0.00 0.00 -0.01
H14 -1.02 0.20 0.34 -0.01 0.02 -0.01
H15 -1.97 0.18 1.83 0.01 -0.01 0.00
H16 2.52 -2.05 -0.77 -0.09 0.04 -0.07
H17 1.20 -3.02 -0.09 -0.09 -0.04 -0.03
H18 -0.90 -2.89 -1.10 0.69 3.07 -1.65
H19 -1.33 -1.51 -2.25 -3.26 2.11 -3.16
H20 0.19 0.32 -2.57 0.06 0.00 0.04
H21 1.87 -0.21 -2.52 0.04 0.10 -0.04
H22 1.20 0.66 -1.16 0.04 0.13 -0.02